**Bonds broken and formed, computed (isolated molecules, 298.15 K, bond dissociation enthalpies in kJ/mol, machine-learned potential, ±2 kJ/mol)**

NCCCCl + chloromethane (CCl) -> CC(Cl)CCN + hydrogen chloride (Cl)
Broken: C-H in NCCCCl 409, C-Cl in chloromethane (CCl) 350
Formed: C-C in CC(Cl)CCN 372, H-Cl in hydrogen chloride (Cl) 431
ΔH = 759 - 803 = -44 kJ/mol

COCCC(=O)CCO + hydrogen chloride (Cl) -> COCCCl + O=CCCO
Broken: C-C in COCCC(=O)CCO 360, Cl-H in hydrogen chloride (Cl) 431
Formed: C-Cl in COCCCl 355, C-H in O=CCCO 377
ΔH = 791 - 732 = 59 kJ/mol